# Enthalpies of homolysis, calculated (isolated molecules, 298.15 K, some bonds left out, machine-learned potential, ±2 kJ/mol)

## N#Cc1nc(NN)cs1

bond  radicals formed                           enthalpy of homolysis (kJ/mol)
C-C   [C]#N + NNc1cs[c]n1                       537.9
C-H   N#Cc1nc(NN)[c]s1 + hydrogen atom ([H])    473.2
C-N   N#Cc1n[c]cs1 + [NH]N                      372.1
N-H   N#Cc1nc(N[NH])cs1 + hydrogen atom ([H])   338.2
N-H   N#Cc1nc([N]N)cs1 + hydrogen atom ([H])    330.1
N-N   N#Cc1nc([NH])cs1 + amino radical ([NH2])  231.1

## N#Cc1nc(NOCB(O)OC=O)nc([N+](=O)[O-])n1

bond  radicals formed                                                  enthalpy of homolysis (kJ/mol)
B-O   N#Cc1nc(NOC[B]OC=O)nc([N+](=O)[O-])n1 + hydroxyl radical ([OH])  643.5
B-O   N#Cc1nc(NOC[B]O)nc([N+](=O)[O-])n1 + [O]C=O                      580.5
C-C   [C]#N + O=COB(O)CONc1n[c]nc([N+](=O)[O-])n1                      512.2
O-H   N#Cc1nc(NOCB([O])OC=O)nc([N+](=O)[O-])n1 + hydrogen atom ([H])   489.0
C-B   [CH2]ONc1nc(C#N)nc([N+](=O)[O-])n1 + O=CO[B]O                    437.0
C-O   N#Cc1nc(NOCB([O])O)nc([N+](=O)[O-])n1 + formyl radical ([CH]=O)  429.4
C-H   N#Cc1nc(NOCB(O)O[C]=O)nc([N+](=O)[O-])n1 + hydrogen atom ([H])   419.8
C-N   N#Cc1n[c]nc([N+](=O)[O-])n1 + [NH]OCB(O)OC=O                     396.8
C-H   N#Cc1nc(NO[CH]B(O)OC=O)nc([N+](=O)[O-])n1 + hydrogen atom ([H])  375.8
N-H   N#Cc1nc([N]OCB(O)OC=O)nc([N+](=O)[O-])n1 + hydrogen atom ([H])   362.7
N-O   N#Cc1nc([NH])nc([N+](=O)[O-])n1 + [O]CB(O)OC=O                   245.7
C-O   N#Cc1nc(N[O])nc([N+](=O)[O-])n1 + [CH2]B(O)OC=O                  225.5